Isomers of C13H17NO (calculated, isolated molecules, 298.15 K, ±1 kJ/mol)

isomer: relative enthalpy (kJ/mol)
C=C(/C=C/c1ccc(OC)cc1)N(C)C: 0
C=C(/C=C\c1ccc(OC)cc1)N(C)C: 12